Calculated electron affinities of radicals (gas phase, 298.15 K, ±2 kJ/mol):

radical,anion,electron affinity (kJ/mol)
[CH2]S(=O)C1CCC([Si](C)(C)C)C1,[CH2-]S(=O)C1CCC([Si](C)(C)C)C1,169.6
CS(=O)[C]1CCC([Si](C)(C)C)C1,CS(=O)[C-]1CCC([Si](C)(C)C)C1,144.3
CSC1CC[C](C(C)=O)C1,CSC1CC[C-](C(C)=O)C1,155.1
[CH2]C(=O)C1CCC(SC)C1,[CH2-]C(=O)C1CCC(SC)C1,204.9
CSC1CCC([CH]C(C)=O)C1,CSC1CCC([CH-]C(C)=O)C1,194.1
[CH2]C(=O)CC1CCC(SC)C1,[CH2-]C(=O)CC1CCC(SC)C1,195.3
CSC1CCC([NH])C1,CSC1CCC([NH-])C1,103.5